# Computed tautomeric equilibria (isolated molecules, 298.15 K, from a machine-learned potential, ±0.3 kcal/mol)

tautomer A: tautomer B; ΔH (A to B) (kcal/mol); ΔG (A to B) (kcal/mol); B at equilibrium (%)
O=[N+]([O-])C1C=CC1: [O-][N+](O)=C1C=CC1; 12.3; 12.2; <1
OC1=CCC1: O=C1CCC1; -14.9; -15.3; >99